## Bond dissociation enthalpies, computed (isolated molecules, 298.15 K, some bonds left out, machine-learned potential, ±2 kJ/mol)

### C[Si](CBr)(CCCCc1ccccc1)C1(NO)CS1

bond  radicals formed                                                bond dissociation enthalpy (kJ/mol)
C-N   C[Si](CBr)(CCCCc1ccccc1)[C]1CS1 + [NH]O                        277.3
C-Br  [CH2][Si](C)(CCCCc1ccccc1)C1(NO)CS1 + bromine atom ([Br])      287.9
O-H   C[Si](CBr)(CCCCc1ccccc1)C1(N[O])CS1 + hydrogen atom ([H])      312.4
C-C   [CH2]CC[Si](C)(CBr)C1(NO)CS1 + benzyl radical ([CH2]c1ccccc1)  324.9
N-H   C[Si](CBr)(CCCCc1ccccc1)C1([N]O)CS1 + hydrogen atom ([H])      342.2
C-C   [CH2][Si](C)(CBr)C1(NO)CS1 + [CH2]CCc1ccccc1                   365.1
C-C   [CH2]C[Si](C)(CBr)C1(NO)CS1 + [CH2]Cc1ccccc1                   368.4
C-H   C[Si](CBr)(CCC[CH]c1ccccc1)C1(NO)CS1 + hydrogen atom ([H])     372.7
C-Si  C[Si](CBr)C1(NO)CS1 + [CH2]CCCc1ccccc1                         377.3
C-Si  C[Si](CCCCc1ccccc1)C1(NO)CS1 + [CH2]Br                         385.5
C-Si  C[Si](CBr)CCCCc1ccccc1 + ON[C]1CS1                             387.8
C-Si  methyl radical ([CH3]) + ONC1([Si](CBr)CCCCc2ccccc2)CS1        390.3
C-H   C[Si](CBr)(C[CH]CCc1ccccc1)C1(NO)CS1 + hydrogen atom ([H])     398.9
C-H   C[Si]([CH]Br)(CCCCc1ccccc1)C1(NO)CS1 + hydrogen atom ([H])     399.4
C-H   C[Si]([CH]CCCc1ccccc1)(CBr)C1(NO)CS1 + hydrogen atom ([H])     400.9
C-H   C[Si](CBr)(CC[CH]Cc1ccccc1)C1(NO)CS1 + hydrogen atom ([H])     410.8
C-H   C[Si](CBr)(CCCCc1ccccc1)C1(NO)[CH]S1 + hydrogen atom ([H])     411.7
C-H   [CH2][Si](CBr)(CCCCc1ccccc1)C1(NO)CS1 + hydrogen atom ([H])    425.3
C-C   [CH2]CCC[Si](C)(CBr)C1(NO)CS1 + phenyl radical ([c]1ccccc1)    432.6
C-H   C[Si](CBr)(CCCCc1cc[c]cc1)C1(NO)CS1 + hydrogen atom ([H])      467.6
C-H   C[Si](CBr)(CCCCc1[c]cccc1)C1(NO)CS1 + hydrogen atom ([H])      469.4
C-H   C[Si](CBr)(CCCCc1c[c]ccc1)C1(NO)CS1 + hydrogen atom ([H])      470.5

### C#CCC=Cc1cccc(Cl)c1

bond  radicals formed                               bond dissociation enthalpy (kJ/mol)
C-H   C#C[CH]C=Cc1cccc(Cl)c1 + hydrogen atom ([H])  315.3
C-C   C#C[CH2] + [CH]=Cc1cccc(Cl)c1                 376.0
C-Cl  C#CCC=Cc1c[c]ccc1 + chlorine atom ([Cl])      405.6
C-H   C#CCC=[C]c1cccc(Cl)c1 + hydrogen atom ([H])   439.0
C-C   [C]#C + [CH2]C=Cc1cccc(Cl)c1                  442.1
C-H   C#CC[C]=Cc1cccc(Cl)c1 + hydrogen atom ([H])   457.6
C-H   C#CCC=Cc1[c]ccc(Cl)c1 + hydrogen atom ([H])   471.4
C-H   C#CCC=Cc1c[c]cc(Cl)c1 + hydrogen atom ([H])   472.2
C-H   C#CCC=Cc1[c]c(Cl)ccc1 + hydrogen atom ([H])   475.6
C-H   C#CCC=Cc1cc[c]c(Cl)c1 + hydrogen atom ([H])   480.4
C-C   [CH]=CCC#C + Clc1c[c]ccc1                     492.3
C-H   [C]#CCC=Cc1cccc(Cl)c1 + hydrogen atom ([H])   558.3

### C=C(C)BCOC(F)(F)F

bond  radicals formed                              bond dissociation enthalpy (kJ/mol)
C-H   C=C(C)B[CH]OC(F)(F)F + hydrogen atom ([H])   358.2
C-C   C=[C]BCOC(F)(F)F + methyl radical ([CH3])    365.9
C-O   [CH2]BC(=C)C + [O]C(F)(F)F                   373.6
C-H   [CH2]C(=C)BCOC(F)(F)F + hydrogen atom ([H])  374.1
C-O   C=C(C)BC[O] + F[C](F)F                       423.3
C-B   [BH]C(=C)C + [CH2]OC(F)(F)F                  430.5
B-H   C=C(C)[B]COC(F)(F)F + hydrogen atom ([H])    440.6
C-H   [CH]=C(C)BCOC(F)(F)F + hydrogen atom ([H])   457.9
C-B   C=[C]C + [BH]COC(F)(F)F                      478.0
C-F   C=C(C)BCO[C](F)F + fluorine atom ([F])       537.1

### C=CC=CC=CCC(C)=O

bond  radicals formed                             bond dissociation enthalpy (kJ/mol)
C-C   [CH2]C=CC=CC=C + acetyl radical (C[C]=O)    252.4
C-H   C=CC=CC=C[CH]C(C)=O + hydrogen atom ([H])   307.1
C-C   C=CC=CC=CC[C]=O + methyl radical ([CH3])    352.5
C-C   [CH]=CC=CC=C + [CH2]C(C)=O                  401.0
C-H   C=[C]C=CC=CCC(C)=O + hydrogen atom ([H])    402.4
C-H   [CH2]C(=O)CC=CC=CC=C + hydrogen atom ([H])  403.7
C-H   C=CC=C[C]=CCC(C)=O + hydrogen atom ([H])    406.9
C-H   C=CC=[C]C=CCC(C)=O + hydrogen atom ([H])    429.4
C-H   C=C[C]=CC=CCC(C)=O + hydrogen atom ([H])    434.4
C-H   C=CC=CC=[C]CC(C)=O + hydrogen atom ([H])    457.3
C-H   [CH]=CC=CC=CCC(C)=O + hydrogen atom ([H])   468.1
C-C   vinyl radical ([CH]=C) + [CH]=CC=CCC(C)=O   492.1
C-C   [CH]=CC=C + [CH]=CCC(C)=O                   494.5